## Calculated reaction thermochemistry (gas phase, 298.15 K, ±3 kJ/mol)

| reaction | type | reaction enthalpy (kJ/mol) | ΔG (kJ/mol) |
| --- | --- | --- | --- |
| CC1CC(O)C(=O)O1 + chlorine (ClCl) -> CC1OC(=O)C(O)C1Cl + hydrogen chloride (Cl) | chlorination of a saturated carbon | -111.4 | -108.1 |
| CC1CC(O)C(=O)O1 + chlorine (ClCl) -> O=C1OC(CCl)CC1O + hydrogen chloride (Cl) | chlorination of a saturated carbon | -110.1 | -108.8 |
| CC1CC(O)C(=O)O1 -> CC1C=CC(=O)O1 + water (O) | loss of water | 28.4 | -18.4 |
| CC1CC(O)C(=O)O1 -> CC1CC(=O)C(=O)O1 + hydrogen ([H][H]) | loss of hydrogen from the alcohol | 97.4 | 59.6 |
| COC(=O)C1C=C1C=O + water (O) -> COC(=O)C1C(O)C1C=O | addition of water to the C=C bond | -156.6 | -103.9 |
| COC(=O)C1C=C1C=O + hydrogen cyanide (C#N) -> COC(=O)C1C=C1C(O)C#N | addition of hydrogen cyanide to the carbonyl group | -60.0 | -10.2 |
| COC(=O)C1C=C1C=O + bromine (BrBr) -> COC(=O)C1C(Br)C1(Br)C=O | addition of bromine to the C=C bond | -187.8 | -136.9 |
| COC(=O)C1C=C1C=O + hydrogen ([H][H]) -> COC(=O)C1CC1C=O | hydrogenation of the C=C bond | -237.5 | -197.9 |
| C=CCC(N)CN(C)C + water (O) -> CC(O)CC(N)CN(C)C | addition of water to the C=C bond | -53.4 | -2.8 |
| C=CCC(N)CN(C)C + hydrogen bromide (Br) -> CC(Br)CC(N)CN(C)C | addition of hydrogen bromide to the C=C bond | -82.8 | -36.8 |
| C=CCC(N)CN(C)C + water (O) -> CN(C)CC(N)CCCO | addition of water to the C=C bond | -32.7 | 13.6 |
| C=CCC(N)CN(C)C + hydrogen chloride (Cl) -> CN(C)CC(N)CCCCl | addition of hydrogen chloride to the C=C bond | -60.3 | -14.9 |
| CC#CC(C)OC(C)=O + methane (C) -> CC#CC + ethyl acetate (CCOC(C)=O) | exchange of groups with methane | 8.3 | 2.7 |
| CC#CC(C)OC(C)=O + water (O) -> CC#CC(C)O + acetic acid (CC(=O)O) | hydrolysis of the C(=O)-O bond | 12.0 | 6.1 |
| CC#CC(C)OC(C)=O + hydrogen ([H][H]) -> CC=CC(C)OC(C)=O | hydrogenation of the C#C bond to C=C | -171.8 | -131.2 |
| CC#CC(C)OC(C)=O + chlorine (ClCl) -> CC#CC(CCl)OC(C)=O + hydrogen chloride (Cl) | chlorination of a saturated carbon | -112.3 | -110.3 |
| OOCC=CC(F)(F)F + water (O) -> OOCCC(O)C(F)(F)F | addition of water to the C=C bond | -51.8 | 0.0 |
| OOCC=CC(F)(F)F + hydrogen bromide (Br) -> OOCCC(Br)C(F)(F)F | addition of hydrogen bromide to the C=C bond | -67.9 | -21.0 |
| OOCC=CC(F)(F)F + water (O) -> OOCC(O)CC(F)(F)F | addition of water to the C=C bond | -58.2 | -6.8 |
| OOCC=CC(F)(F)F + chlorine (ClCl) -> OOC(Cl)C=CC(F)(F)F + hydrogen chloride (Cl) | chlorination of a saturated carbon | -131.0 | -127.0 |
| COCC(C)C(=O)OC + chlorine (ClCl) -> COCC(CCl)C(=O)OC + hydrogen chloride (Cl) | chlorination of a saturated carbon | -118.2 | -115.2 |
| COCC(C)C(=O)OC + water (O) -> methanol (CO) + COCC(C)C(=O)O | hydrolysis of the C(=O)-O bond | 21.4 | 16.0 |
| COCC(C)C(=O)OC + methane (C) -> CCCOC + methyl acetate (COC(C)=O) | exchange of groups with methane | 14.4 | 2.7 |
| COCC(C)C(=O)OC + chlorine (ClCl) -> COC(=O)C(C)COCCl + hydrogen chloride (Cl) | chlorination of a saturated carbon | -136.7 | -133.0 |
| NC(=O)NOC(F)(F)F + water (O) -> ammonia (N) + O=C(O)NOC(F)(F)F | hydrolysis of the C(=O)-N bond | 19.1 | 21.2 |
| NC(=O)NOC(F)(F)F + water (O) -> NC(=O)O + NOC(F)(F)F | hydrolysis of the C(=O)-N bond | -4.4 | -9.6 |
| C=CC(C)CC(C)=O + methane (C) -> ethylene (C=C) + CC(=O)CC(C)C | exchange of groups with methane | 19.3 | 16.5 |
| C=CC(C)CC(C)=O + hydrogen bromide (Br) -> CC(=O)CC(C)CCBr | addition of hydrogen bromide to the C=C bond | -69.9 | -20.6 |
| C=CC(C)CC(C)=O + hydrogen cyanide (C#N) -> C=CC(C)CC(C)(O)C#N | addition of hydrogen cyanide to the carbonyl group | -43.7 | 8.6 |
| C=CC(C)CC(C)=O + water (O) -> C=CC(C)CC(C)(O)O | hydration of the carbonyl group | -25.5 | 28.2 |
| OB(O)c1ccoc1 + nitric acid (O[N+](=O)[O-]) -> O=[N+]([O-])c1cc(B(O)O)co1 + water (O) | nitration of the aromatic ring with nitric acid | -98.9 | -93.6 |
| OB(O)c1ccoc1 + nitric acid (O[N+](=O)[O-]) -> O=[N+]([O-])c1occc1B(O)O + water (O) | nitration of the aromatic ring with nitric acid | -121.5 | -112.2 |
| OB(O)c1ccoc1 + chlorine (ClCl) -> OB(O)c1ccoc1Cl + hydrogen chloride (Cl) | chlorination of the aromatic ring | -101.6 | -98.9 |
| OB(O)c1ccoc1 + chlorine (ClCl) -> OB(O)c1cocc1Cl + hydrogen chloride (Cl) | chlorination of the aromatic ring | -118.5 | -115.2 |
| Cc1cc(F)on1 + nitric acid (O[N+](=O)[O-]) -> Cc1noc(F)c1[N+](=O)[O-] + water (O) | nitration of the aromatic ring with nitric acid | -92.8 | -86.9 |
| Cc1cc(F)on1 + chlorine (ClCl) -> Cc1noc(F)c1Cl + hydrogen chloride (Cl) | chlorination of the aromatic ring | -98.4 | -96.8 |
| Cc1cc(F)on1 + chlorine (ClCl) -> Fc1cc(CCl)no1 + hydrogen chloride (Cl) | chlorination of a saturated carbon | -102.9 | -101.3 |
| O=Cc1cc(Br)on1 + hydrogen peroxide (OO) -> O=C(O)c1cc(Br)on1 + water (O) | oxidation of the C(=O)-H group with hydrogen peroxide | -356.4 | -350.2 |
| O=Cc1cc(Br)on1 + hydrogen cyanide (C#N) -> N#CC(O)c1cc(Br)on1 | addition of hydrogen cyanide to the carbonyl group | -42.5 | 2.3 |
| O=Cc1cc(Br)on1 + methylamine (CN) -> CN=Cc1cc(Br)on1 + water (O) | imine formation with methylamine | -34.1 | -28.7 |
| O=Cc1cc(Br)on1 + water (O) -> OC(O)c1cc(Br)on1 | hydration of the carbonyl group | -24.8 | 21.7 |
| [N-]=[N+]=NC=CC=O + hydrogen chloride (Cl) -> [N-]=[N+]=NC(Cl)CC=O | addition of hydrogen chloride to the C=C bond | -37.0 | 6.6 |
| [N-]=[N+]=NC=CC=O + acetylene (C#C) -> O=CC=Cn1ccnn1 | addition of acetylene to the azide | -264.4 | -211.8 |
| [N-]=[N+]=NC=CC=O + hydrogen ([H][H]) -> NC=CC=O + nitrogen (N#N) | reduction of the azide with hydrogen | -363.3 | -368.7 |
| [N-]=[N+]=NC=CC=O + water (O) -> [N-]=[N+]=NC(O)CC=O | addition of water to the C=C bond | -41.3 | 6.5 |